Bonds broken and formed (computed, gas phase, 298.15 K, bond dissociation enthalpies in kJ/mol, ±2 kJ/mol):

CC#CN1C(=O)CC(=O)NC1=O + CCl → C + CC#CN1C(=O)NC(=O)C(Cl)C1=O
Broken: H-C in CC#CN1C(=O)CC(=O)NC1=O 381.5, C-Cl in CCl 349.7
Formed: H-C in C 438.0, C-Cl in CC#CN1C(=O)NC(=O)C(Cl)C1=O 278.2
ΔH = 731.2 - 716.2 = 15.0 kJ/mol

C#CCCCCSC + Br → C#CBr + CCCCSC
Broken: C-C in C#CCCCCSC 525.8, Br-H in Br 364.7
Formed: C-Br in C#CBr 398.6, C-H in CCCCSC 424.3
ΔH = 890.5 - 822.9 = 67.6 kJ/mol